Calculated positions (bohr), relaxed molecules. Atoms in the order of the SMILES, hydrogens last

O/N=C(/F)COc1ccccc1

| atom | x (bohr) | y (bohr) | z (bohr) |
| --- | --- | --- | --- |
| O1 | -0.015 | 3.851 | -4.889 |
| N2 | -0.272 | 1.334 | -5.685 |
| C3 | 1.214 | -0.096 | -4.470 |
| F4 | 1.110 | -2.528 | -5.072 |
| C5 | 3.151 | 0.530 | -2.501 |
| O6 | 3.022 | -1.121 | -0.417 |
| C7 | 0.965 | -0.908 | 1.143 |
| C8 | -0.895 | 0.931 | 0.904 |
| C9 | -2.894 | 0.957 | 2.622 |
| C10 | -3.044 | -0.815 | 4.545 |
| C11 | -1.162 | -2.646 | 4.760 |
| C12 | 0.833 | -2.701 | 3.068 |
| H13 | -1.263 | 4.690 | -5.901 |
| H14 | 2.960 | 2.501 | -1.954 |
| H15 | 5.017 | 0.237 | -3.314 |
| H16 | -0.835 | 2.332 | -0.579 |
| H17 | -4.342 | 2.385 | 2.429 |
| H18 | -4.603 | -0.780 | 5.861 |
| H19 | -1.255 | -4.040 | 6.250 |
| H20 | 2.306 | -4.109 | 3.197 |

Double bond: N2=C3
Aromatic bonds: C7:C8, C7:C12, C8:C9, C9:C10, C10:C11, C11:C12

COc1ccc(NC(=O)NP(C)C)cc1

| atom | x (bohr) | y (bohr) | z (bohr) |
| --- | --- | --- | --- |
| C1 | -3.992 | -1.692 | 10.199 |
| O2 | -4.913 | -0.275 | 8.134 |
| C3 | -3.464 | -0.265 | 6.004 |
| C4 | -4.411 | 1.128 | 3.976 |
| C5 | -3.080 | 1.247 | 1.736 |
| C6 | -0.775 | -0.019 | 1.455 |
| N7 | 0.430 | 0.203 | -0.904 |
| C8 | 2.657 | -0.864 | -1.641 |
| O9 | 4.004 | -2.171 | -0.313 |
| N10 | 3.336 | -0.345 | -4.133 |
| P11 | 1.724 | 1.404 | -6.306 |
| C12 | 4.196 | 3.560 | -7.384 |
| C13 | 1.662 | -0.767 | -8.989 |
| C14 | 0.171 | -1.403 | 3.475 |
| C15 | -1.175 | -1.521 | 5.743 |
| H16 | -2.171 | -0.974 | 10.849 |
| H17 | -5.379 | -1.487 | 11.695 |
| H18 | -3.800 | -3.687 | 9.710 |
| H19 | -6.194 | 2.099 | 4.193 |
| H20 | -3.835 | 2.331 | 0.172 |
| H21 | -0.484 | 1.235 | -2.218 |
| H22 | 5.002 | -1.177 | -4.552 |
| H23 | 5.904 | 2.545 | -7.936 |
| H24 | 3.505 | 4.627 | -9.007 |
| H25 | 4.653 | 4.884 | -5.882 |
| H26 | 0.895 | 0.214 | -10.631 |
| H27 | 0.440 | -2.360 | -8.551 |
| H28 | 3.547 | -1.464 | -9.451 |
| H29 | 1.942 | -2.386 | 3.284 |
| H30 | -0.393 | -2.611 | 7.278 |

Double bond: C8=O9
Aromatic bonds: C3:C4, C3:C15, C4:C5, C5:C6, C6:C14, C14:C15